Calculated bond strengths (isolated molecules, 298.15 K, some bonds left out, from a machine-learned potential, ±2 kJ/mol)

**CC1NCC2CCCC2N1**

bond: radicals formed | bond dissociation enthalpy (kJ/mol)
C-H: [CH2]C1NCC2CCCC2N1 + hydrogen atom, [H] | 431
C-H: CC1NCC2CC[CH]C2N1 + hydrogen atom, [H] | 412
C-H: CC1NC[C]2CCCC2N1 + hydrogen atom, [H] | 408
C-H: CC1NCC2[CH]CCC2N1 + hydrogen atom, [H] | 405
C-H: CC1NCC2C[CH]CC2N1 + hydrogen atom, [H] | 405
N-H: CC1[N]CC2CCCC2N1 + hydrogen atom, [H] | 404
N-H: CC1[N]C2CCCC2CN1 + hydrogen atom, [H] | 400
C-H: CC1NCC2CCC[C]2N1 + hydrogen atom, [H] | 397
C-H: CC1N[CH]C2CCCC2N1 + hydrogen atom, [H] | 391
C-H: C[C]1NCC2CCCC2N1 + hydrogen atom, [H] | 377
C-C: methyl radical, [CH3] + [CH]1NCC2CCCC2N1 | 350

**CC1NCCC1C=O**

C-H: [CH2]C1NCCC1C=O + hydrogen atom, [H] | 426
C-H: CC1NC[CH]C1C=O + hydrogen atom, [H] | 409
N-H: CC1[N]CCC1C=O + hydrogen atom, [H] | 386
C-H: CC1N[CH]CC1C=O + hydrogen atom, [H] | 380
C-H: CC1NCCC1[C]=O + hydrogen atom, [H] | 372
C-H: C[C]1NCCC1C=O + hydrogen atom, [H] | 370
C-H: CC1NCC[C]1C=O + hydrogen atom, [H] | 363
C-C: CC1[CH]CCN1 + formyl radical, [CH]=O | 340
C-C: methyl radical, [CH3] + O=CC1[CH]NCC1 | 337

**CC1NCCC1P(C)C**

C-H: [CH2]C1NCCC1P(C)C + hydrogen atom, [H] | 425
C-H: [CH2]P(C)C1CCNC1C + hydrogen atom, [H] | 408
C-H: CC1NC[CH]C1P(C)C + hydrogen atom, [H] | 407
N-H: CC1[N]CCC1P(C)C + hydrogen atom, [H] | 390
C-H: CC1NCC[C]1P(C)C + hydrogen atom, [H] | 390
C-H: CC1N[CH]CC1P(C)C + hydrogen atom, [H] | 383
C-H: C[C]1NCCC1P(C)C + hydrogen atom, [H] | 372
C-C: methyl radical, [CH3] + CP(C)C1[CH]NCC1 | 341
C-P: C[P]C1CCNC1C + methyl radical, [CH3] | 311
C-P: CC1[CH]CCN1 + C[P]C | 295

**CC1NCCC2CCOC21**

C-H: [CH2]C1NCCC2CCOC21 + hydrogen atom, [H] | 429
C-H: CC1NCCC2[CH]COC21 + hydrogen atom, [H] | 414
C-H: CC1NC[CH]C2CCOC21 + hydrogen atom, [H] | 413
N-H: CC1[N]CCC2CCOC21 + hydrogen atom, [H] | 405
C-H: CC1NCC[C]2CCOC21 + hydrogen atom, [H] | 403
C-H: CC1NCCC2CCO[C]21 + hydrogen atom, [H] | 394
C-H: CC1NCCC2C[CH]OC21 + hydrogen atom, [H] | 391
C-H: CC1N[CH]CC2CCOC21 + hydrogen atom, [H] | 390
C-H: C[C]1NCCC2CCOC12 + hydrogen atom, [H] | 381
C-C: methyl radical, [CH3] + [CH]1NCCC2CCOC12 | 355

**CC1NCCCC1Cl**

C-H: [CH2]C1NCCCC1Cl + hydrogen atom, [H] | 429
C-H: CC1NC[CH]CC1Cl + hydrogen atom, [H] | 420
C-H: CC1NCC[CH]C1Cl + hydrogen atom, [H] | 412
C-H: CC1NCCC[C]1Cl + hydrogen atom, [H] | 412
N-H: CC1[N]CCCC1Cl + hydrogen atom, [H] | 404
C-H: CC1N[CH]CCC1Cl + hydrogen atom, [H] | 391
C-H: C[C]1NCCCC1Cl + hydrogen atom, [H] | 368
C-Cl: CC1[CH]CCCN1 + chlorine atom, [Cl] | 366

**CC1NCCCC1OC(=O)c1cccc2nc[nH]c12**

C-H: CC1NCCCC1OC(=O)c1cc[c]c2nc[nH]c12 + hydrogen atom, [H] | 480
C-H: CC1NCCCC1OC(=O)c1[c]ccc2nc[nH]c12 + hydrogen atom, [H] | 477
C-H: CC1NCCCC1OC(=O)c1cccc2n[c][nH]c12 + hydrogen atom, [H] | 475
C-H: CC1NCCCC1OC(=O)c1c[c]cc2nc[nH]c12 + hydrogen atom, [H] | 473
C-C: CC1NCCCC1O[C]=O + [c]1cccc2nc[nH]c12 | 469
N-H: CC1NCCCC1OC(=O)c1cccc2c1[N]C=N2 + hydrogen atom, [H] | 461
C-H: [CH2]C1NCCCC1OC(=O)c1cccc2nc[nH]c12 + hydrogen atom, [H] | 425
C-H: CC1NCCC[C]1OC(=O)c1cccc2nc[nH]c12 + hydrogen atom, [H] | 420
C-H: CC1NCC[CH]C1OC(=O)c1cccc2nc[nH]c12 + hydrogen atom, [H] | 419
C-O: CC1NCCCC1[O] + O=[C]c1cccc2nc[nH]c12 | 418
C-H: CC1NC[CH]CC1OC(=O)c1cccc2nc[nH]c12 + hydrogen atom, [H] | 417
N-H: CC1[N]CCCC1OC(=O)c1cccc2nc[nH]c12 + hydrogen atom, [H] | 400
C-O: CC1[CH]CCCN1 + [O]C(=O)c1cccc2nc[nH]c12 | 395
C-H: CC1N[CH]CCC1OC(=O)c1cccc2nc[nH]c12 + hydrogen atom, [H] | 393
C-H: C[C]1NCCCC1OC(=O)c1cccc2nc[nH]c12 + hydrogen atom, [H] | 376
C-C: methyl radical, [CH3] + O=C(OC1[CH]NCCC1)c1cccc2nc[nH]c12 | 346